Conformers, computed (isolated molecules, atoms numbered as in the SMILES, hydrogens last, from a machine-learned potential, ±0.4 kJ/mol)

O=C(NCC[C@H]1C[C@H]2[C@H]3CCCC[C@@H]3C[C@@H]12)c1ncncc1F:

conformer	shape	energy above the lowest (kJ/mol)
1	O1-C2-N3-C4 -4°; C2-N3-C4-C5 -79°; N3-C4-C5-C6 174°; C4-C5-C6-C7 -178°; O1-C2-C17-N18 177°; C8 on C9 equatorial; C15 on C14 equatorial	0.00
2	O1-C2-N3-C4 8°; C2-N3-C4-C5 85°; N3-C4-C5-C6 57°; C4-C5-C6-C7 169°; O1-C2-C17-N18 -171°; C8 on C9 equatorial; C15 on C14 equatorial	1.47
3	O1-C2-N3-C4 -7°; C2-N3-C4-C5 -95°; N3-C4-C5-C6 62°; C4-C5-C6-C7 170°; O1-C2-C17-N18 177°; C8 on C9 equatorial; C15 on C14 equatorial	1.66
4	O1-C2-N3-C4 -8°; C2-N3-C4-C5 -73°; N3-C4-C5-C6 -63°; C4-C5-C6-C7 72°; O1-C2-C17-N18 172°; C8 on C9 equatorial; C15 on C14 equatorial	2.49
5	O1-C2-N3-C4 -3°; C2-N3-C4-C5 -81°; N3-C4-C5-C6 179°; C4-C5-C6-C7 68°; O1-C2-C17-N18 178°; C8 on C9 equatorial; C15 on C14 equatorial	4.31

O=C(NCCC1CCCC1)c1ccncc1:

conformer	shape	energy above the lowest (kJ/mol)
1	O1-C2-N3-C4 -1°; C2-N3-C4-C5 -102°; N3-C4-C5-C6 65°; C4-C5-C6-C7 -176°; O1-C2-C11-C12 157°	0.00
2	O1-C2-N3-C4 -5°; C2-N3-C4-C5 -79°; N3-C4-C5-C6 -179°; C4-C5-C6-C7 -62°; O1-C2-C11-C12 -155°	2.38
3	O1-C2-N3-C4 1°; C2-N3-C4-C5 83°; N3-C4-C5-C6 61°; C4-C5-C6-C7 178°; O1-C2-C11-C12 -153°	2.55
4	O1-C2-N3-C4 -2°; C2-N3-C4-C5 -83°; N3-C4-C5-C6 179°; C4-C5-C6-C7 180°; O1-C2-C11-C12 -26°	3.09
5	O1-C2-N3-C4 -4°; C2-N3-C4-C5 -102°; N3-C4-C5-C6 64°; C4-C5-C6-C7 164°; O1-C2-C11-C12 -158°	3.64

O=C(NCCCc1cccc2ccccc12)OB(O)c1ccns1:

conformer	shape	energy above the lowest (kJ/mol)
1	O1-C2-N3-C4 -2°; C2-N3-C4-C5 -79°; N3-C4-C5-C6 -56°; C4-C5-C6-C7 -51°; C5-C6-C7-C8 107°; hydrogen bond O19-H···O1 1.83 Å	0.00
2	O1-C2-N3-C4 -4°; C2-N3-C4-C5 -78°; N3-C4-C5-C6 -56°; C4-C5-C6-C7 -50°; C5-C6-C7-C8 107°; hydrogen bond O19-H···O1 1.83 Å	0.04
3	O1-C2-N3-C4 -2°; C2-N3-C4-C5 -102°; N3-C4-C5-C6 67°; C4-C5-C6-C7 -175°; C5-C6-C7-C8 -99°; hydrogen bond O19-H···O1 1.84 Å	2.70
4	O1-C2-N3-C4 176°; C2-N3-C4-C5 -78°; N3-C4-C5-C6 -60°; C4-C5-C6-C7 -179°; C5-C6-C7-C8 -99°; hydrogen bond O19-H···O1 1.83 Å	7.08
5	O1-C2-N3-C4 178°; C2-N3-C4-C5 -75°; N3-C4-C5-C6 -60°; C4-C5-C6-C7 178°; C5-C6-C7-C8 -99°; hydrogen bond O19-H···O1 1.84 Å	7.26

O=C(NCCCc1ccccc1)c1nc(S/C=N/O)oc1Br:

conformer	shape	energy above the lowest (kJ/mol)
1	O1-C2-N3-C4 -11°; C2-N3-C4-C5 -106°; N3-C4-C5-C6 61°; C4-C5-C6-C7 -77°; C5-C6-C7-C8 126°	0.00
2	O1-C2-N3-C4 10°; C2-N3-C4-C5 77°; N3-C4-C5-C6 72°; C4-C5-C6-C7 -65°; C5-C6-C7-C8 115°	1.08
3	O1-C2-N3-C4 -4°; C2-N3-C4-C5 -76°; N3-C4-C5-C6 -52°; C4-C5-C6-C7 -52°; C5-C6-C7-C8 111°	15.06
4	O1-C2-N3-C4 -3°; C2-N3-C4-C5 -81°; N3-C4-C5-C6 177°; C4-C5-C6-C7 180°; C5-C6-C7-C8 -95°	15.70
5	O1-C2-N3-C4 1°; C2-N3-C4-C5 79°; N3-C4-C5-C6 -179°; C4-C5-C6-C7 59°; C5-C6-C7-C8 -120°	22.67

O=C(NCCCc1ccccc1)c1nc(S/C=N\O)oc1Br:

conformer	shape	energy above the lowest (kJ/mol)
1	O1-C2-N3-C4 12°; C2-N3-C4-C5 107°; N3-C4-C5-C6 -61°; C4-C5-C6-C7 76°; C5-C6-C7-C8 -126°	0.00
2	O1-C2-N3-C4 -2°; C2-N3-C4-C5 -81°; N3-C4-C5-C6 177°; C4-C5-C6-C7 180°; C5-C6-C7-C8 -96°	14.93
3	O1-C2-N3-C4 -4°; C2-N3-C4-C5 -81°; N3-C4-C5-C6 176°; C4-C5-C6-C7 -179°; C5-C6-C7-C8 -94°	19.52
4	O1-C2-N3-C4 0°; C2-N3-C4-C5 -151°; N3-C4-C5-C6 180°; C4-C5-C6-C7 179°; C5-C6-C7-C8 85°	22.83

O=C(NCCCc1cnsc1)[C@H]1C[C@@H]2CCN[C@H]2S1:

conformer	shape	energy above the lowest (kJ/mol)
1	O1-C2-N3-C4 10°; C2-N3-C4-C5 -77°; N3-C4-C5-C6 -52°; C4-C5-C6-C7 91°; C5-C6-C7-C8 -164°	0.00
2	O1-C2-N3-C4 -16°; C2-N3-C4-C5 -74°; N3-C4-C5-C6 -63°; C4-C5-C6-C7 164°; C5-C6-C7-C8 -171°	2.68
3	O1-C2-N3-C4 -2°; C2-N3-C4-C5 -99°; N3-C4-C5-C6 64°; C4-C5-C6-C7 -177°; C5-C6-C7-C8 -179°	7.81
4	O1-C2-N3-C4 -1°; C2-N3-C4-C5 -99°; N3-C4-C5-C6 63°; C4-C5-C6-C7 -178°; C5-C6-C7-C8 -73°	9.88
5	O1-C2-N3-C4 -11°; C2-N3-C4-C5 -94°; N3-C4-C5-C6 63°; C4-C5-C6-C7 -176°; C5-C6-C7-C8 -80°	11.12